Computed positions (Å) and forces (meV/Å, ±9), distorted molecules. Atoms in the order of the SMILES, hydrogens last

## COCCC(=O)C=[N+]=[N-]

Energy above the relaxed shape: 134 meV

17
positions, forces
C 0.442 -0.133 -2.130 499 400 -227
O -0.263 -0.807 -1.143 -218 -697 594
C -1.260 -0.029 -0.522 309 -128 260
C -0.703 0.793 0.623 -1514 -119 1047
C -0.395 -0.084 1.808 255 150 489
O -1.225 -0.310 2.673 -371 -51 -88
C 0.919 -0.630 1.961 1523 -200 -803
N 1.851 -0.393 1.025 -1879 -424 1775
N 2.606 -0.158 0.238 1048 257 -1038
H 0.916 0.789 -1.755 -41 -241 -134
H -0.210 0.117 -2.952 -336 299 -400
H 1.202 -0.804 -2.521 108 25 176
H -1.697 0.646 -1.221 -458 487 -811
H -2.038 -0.701 -0.165 81 -59 63
H 0.114 1.400 0.332 982 453 -452
H -1.480 1.479 1.007 214 -306 -345
H 1.249 -1.278 2.762 -201 153 -106

## C#C[C@H](NCF)C(=O)O

Energy above the relaxed shape: 385 meV

15
positions, forces
C -0.473 -2.772 0.930 1027 2706 -317
C -0.068 -1.631 0.743 -548 -2275 -45
C 0.340 -0.294 0.338 1803 -418 1845
N -0.779 0.422 -0.088 -1913 3123 -477
C -0.646 1.871 0.049 542 -394 -214
F -0.475 2.271 1.382 -253 -271 -387
C 1.404 -0.355 -0.753 -1129 -443 -1972
O 2.540 -0.572 -0.544 1376 -71 371
O 0.902 -0.225 -2.039 3470 -596 1141
H -0.733 -3.743 1.199 -319 -855 184
H 0.884 0.164 1.208 -523 -234 -565
H -1.647 0.157 0.352 63 -397 56
H 0.245 2.223 -0.476 4 -244 43
H -1.502 2.402 -0.365 -157 -326 254
H 0.022 -0.037 -1.885 -3443 694 81